A distorted molecule: calculated positions (Å), relaxed positions (Å), forces (kJ/mol/Å, ±0.9) and work on the way back, half of force times distance (kJ/mol); atoms in the order of the SMILES, hydrogens last

**CC(C)/C=C/N(C)COC(F)(F)F**

atom x y z x0 y0 z0 Fx Fy Fz work
C1 0.174 -1.187 3.499 0.163 -1.112 3.424 -74.7 264.0 -319.6 22.3
C2 0.501 -0.076 2.302 0.419 -0.024 2.382 -181.3 351.7 674.4 43.6
C3 1.814 0.676 2.645 1.788 0.614 2.606 93.9 -235.0 229.5 1.6
C4 0.431 -0.596 1.034 0.316 -0.581 0.993 -1036.0 809.0 -388.6 73.6
C5 -0.615 -0.088 0.014 -0.604 -0.176 0.114 259.2 -19.6 707.5 37.7
N6 -0.838 -0.619 -1.160 -0.811 -0.688 -1.172 240.4 -405.4 -320.3 19.2
C7 0.181 -1.683 -1.756 0.161 -1.638 -1.672 -32.8 141.9 1250.1 56.0
C8 -1.322 0.147 -2.185 -1.347 0.205 -2.111 -126.3 639.1 492.0 38.3
O9 -0.357 1.146 -2.583 -0.307 1.154 -2.538 126.6 136.7 -76.7 2.0
C10 -0.672 2.250 -3.528 -0.707 2.077 -3.409 -1245.6 -1108.9 669.9 157.6
F11 -1.283 1.603 -4.469 -1.166 1.545 -4.554 39.7 -84.3 -422.3 22.7
F12 0.288 2.801 -3.736 0.314 2.864 -3.704 965.0 725.2 -271.9 31.0
F13 -1.806 2.853 -3.032 -1.699 2.844 -2.930 157.5 218.1 90.5 12.1
H14 0.910 -1.856 3.211 0.900 -1.911 3.326 132.0 -189.3 68.2 8.5
H15 -0.812 -1.534 3.207 -0.827 -1.550 3.298 -4.8 -31.2 41.4 2.2
H16 0.195 -0.689 4.440 0.238 -0.709 4.434 30.1 -13.7 66.5 0.6
H17 -0.280 0.732 2.540 -0.346 0.749 2.494 44.9 -108.5 -96.8 -0.2
H18 2.078 1.378 1.918 1.969 1.415 1.891 15.9 129.5 -92.0 2.8
H19 2.516 -0.158 2.524 2.577 -0.131 2.484 67.2 32.6 10.0 2.3
H20 2.038 1.061 3.746 1.868 1.022 3.614 -108.8 -64.0 -219.1 25.0
H21 0.960 -1.248 0.706 1.034 -1.348 0.724 644.5 -745.8 -354.8 57.9
H22 -1.454 0.630 0.364 -1.307 0.604 0.384 171.9 -88.7 -50.6 13.3
H23 0.235 -2.526 -0.884 0.182 -2.510 -1.022 -25.7 153.6 -257.3 19.7
H24 -0.100 -1.877 -2.605 -0.135 -1.953 -2.670 -302.7 -260.8 -826.6 42.1
H25 1.073 -1.193 -1.750 1.167 -1.210 -1.719 263.1 108.8 -9.8 11.3
H26 -1.662 -0.443 -2.878 -1.683 -0.327 -2.998 -174.2 -257.1 -428.6 12.6
H27 -2.137 0.770 -1.620 -2.157 0.779 -1.670 61.0 -97.9 -165.0 3.1

Sum of the work: 718.6 kJ/mol. Energy above the relaxed shape: 701.8 kJ/mol